## Conformers of C#CC/C=C/C=N/Cl, computed (isolated molecules, atoms numbered as in the SMILES, hydrogens last, from a machine-learned potential, ±0.004 eV)

| conformer | shape | relative energy (eV) |
| --- | --- | --- |
| 1 | C2-C3-C4-C5 0°; C4-C5-C6-N7 180° | 0.000 |
| 2 | C2-C3-C4-C5 -124°; C4-C5-C6-N7 179° | 0.030 |
| 3 | C2-C3-C4-C5 0°; C4-C5-C6-N7 1° | 0.114 |
| 4 | C2-C3-C4-C5 -123°; C4-C5-C6-N7 22° | 0.162 |